Distorted molecules, calculated positions (Å) and forces (eV/Å, ±0.009). Atoms in the order of the SMILES, hydrogens last

OCCNC(=S)NCCO:

Energy above the relaxed shape: 7.134 eV

Positions:
O1 -1.763 -1.197 1.059
C2 -2.188 -1.145 -0.310
C3 -1.006 -1.666 -1.141
N4 0.260 -1.096 -0.771
C5 0.696 0.029 -1.239
S6 -0.192 1.192 -2.381
N7 1.755 0.502 -0.802
C8 1.794 0.735 0.737
C9 0.876 1.522 1.365
O10 -0.326 1.461 1.254
H11 -1.263 -0.436 1.327
H12 -3.200 -1.643 -0.306
H13 -2.335 0.081 -0.516
H14 -1.015 -2.679 -1.056
H15 -1.329 -1.750 -2.117
H16 0.770 -1.604 -0.325
H17 1.892 1.582 -1.114
H18 2.955 0.855 1.089
H19 1.558 -0.421 1.300
H20 1.144 1.597 2.583
H21 1.271 2.536 1.184
H22 -0.505 1.690 0.118

Forces:
O1 -0.732 -1.335 0.316
C2 0.342 4.168 1.435
C3 -2.168 0.963 1.131
N4 -8.702 5.314 -7.290
C5 -6.816 1.501 -4.927
S6 0.644 -2.075 1.674
N7 6.922 7.567 4.948
C8 6.103 -10.069 0.223
C9 8.889 7.317 6.752
O10 -11.658 -0.762 -6.678
H11 0.189 0.757 -0.276
H12 1.420 0.239 -0.746
H13 0.074 -3.313 -0.086
H14 0.811 -3.114 1.667
H15 0.236 1.619 -2.864
H16 7.465 -7.094 6.736
H17 -0.411 -3.531 -0.049
H18 -3.064 0.285 -1.055
H19 0.860 2.523 -1.942
H20 -0.228 -0.941 -2.608
H21 -0.131 0.974 -0.403
H22 -0.050 -0.994 4.040

CC(=O)O[C@H](CCO)CCc1ccccc1:

Energy above the relaxed shape: 2.472 eV

Positions:
C1 -1.271 -2.225 -2.432
C2 -0.316 -1.573 -1.446
O3 0.804 -1.185 -1.865
O4 -0.756 -1.570 -0.252
C5 0.105 -0.940 0.751
C6 0.869 -2.102 1.456
C7 1.836 -2.821 0.532
O8 2.789 -1.941 -0.004
C9 -0.759 -0.232 1.727
C10 -1.681 0.769 1.104
C11 -0.861 1.848 0.432
C12 -0.777 1.888 -0.939
C13 0.037 2.940 -1.498
C14 0.757 3.778 -0.830
C15 0.661 3.713 0.593
C16 -0.089 2.803 1.196
H17 -2.160 -1.703 -2.271
H18 -1.014 -1.943 -3.427
H19 -1.351 -3.177 -2.293
H20 0.793 -0.292 0.307
H21 0.223 -2.844 1.881
H22 1.494 -1.646 2.209
H23 1.357 -3.298 -0.324
H24 2.346 -3.537 1.124
H25 2.379 -1.436 -0.643
H26 -0.229 0.138 2.505
H27 -1.584 -0.984 2.233
H28 -2.362 1.243 1.865
H29 -2.401 0.425 0.444
H30 -1.340 1.287 -1.470
H31 0.068 3.055 -2.649
H32 1.361 4.496 -1.225
H33 1.301 4.351 1.214
H34 -0.057 2.757 2.328

Forces:
C1 1.328 6.118 -0.079
C2 3.149 -0.506 -4.603
O3 -2.221 -0.318 1.620
O4 -0.288 0.949 2.200
C5 -0.357 -2.989 1.710
C6 0.395 0.904 -1.350
C7 -0.427 0.962 -0.853
O8 2.035 -1.366 2.393
C9 -5.255 -3.405 -0.686
C10 0.611 3.187 1.636
C11 0.112 0.492 0.538
C12 3.203 4.524 2.962
C13 -2.697 -3.306 -5.574
C14 0.399 0.872 4.754
C15 2.203 1.709 -0.779
C16 -1.686 -2.426 1.954
H17 -1.987 0.246 0.401
H18 0.702 -0.223 -0.604
H19 -0.579 -5.697 0.825
H20 0.880 0.950 -0.991
H21 -0.710 -0.082 0.400
H22 0.019 0.104 0.519
H23 -0.383 -0.394 0.301
H24 0.613 -0.856 0.312
H25 -1.432 1.575 -2.286
H26 1.807 1.345 2.240
H27 2.378 1.115 -1.016
H28 0.965 -0.310 -0.181
H29 -0.883 -1.412 -1.595
H30 -2.449 -2.841 -2.886
H31 -0.148 -0.510 1.885
H32 1.404 1.718 -1.335
H33 -0.363 -0.050 -0.370
H34 -0.338 -0.078 -1.463

CC[C@H]1NC(=O)[C@@H]1[S@](C)=O:

Energy above the relaxed shape: 1.151 eV

Positions:
C1 -0.354 -2.682 -0.622
C2 -1.314 -1.699 0.032
C3 -0.968 -0.272 -0.326
N4 -1.750 0.764 0.363
C5 -0.685 1.390 0.937
O6 -0.567 2.378 1.609
C7 0.284 0.335 0.358
S8 1.477 0.983 -0.834
C9 2.355 2.040 0.320
O10 0.711 1.862 -1.748
H11 0.674 -2.496 -0.311
H12 -0.603 -3.708 -0.357
H13 -0.390 -2.598 -1.708
H14 -1.295 -1.802 1.119
H15 -2.338 -1.905 -0.288
H16 -0.950 -0.120 -1.408
H17 -2.960 1.216 0.145
H18 0.794 -0.298 1.083
H19 1.652 2.732 0.775
H20 2.835 1.416 1.074
H21 3.108 2.565 -0.262

Forces:
C1 -0.025 -0.038 0.002
C2 0.003 0.027 0.009
C3 -0.015 -0.195 -0.236
N4 -4.697 1.663 -0.787
C5 -0.231 0.377 0.097
O6 0.078 0.012 0.025
C7 -0.249 -0.060 0.001
S8 -0.060 0.070 -0.041
C9 0.014 -0.027 -0.009
O10 0.047 -0.031 0.014
H11 0.014 0.003 0.007
H12 0.008 0.021 -0.006
H13 0.001 0.004 -0.009
H14 -0.001 -0.001 0.001
H15 0.000 0.006 -0.007
H16 0.011 -0.005 0.008
H17 5.156 -1.846 0.913
H18 -0.035 0.000 0.008
H19 -0.024 0.018 0.010
H20 0.003 0.000 0.004
H21 0.001 0.001 -0.006

COP(OC)OC[C@H]1CO1:

Energy above the relaxed shape: 0.292 eV

Positions:
C1 -0.442 -2.362 0.078
O2 0.288 -1.368 -0.645
P3 1.556 -0.694 0.125
O4 1.993 0.287 -1.091
C5 2.579 -0.405 -2.153
O6 0.870 0.408 1.072
C7 -0.129 1.307 0.574
C8 -1.228 1.387 1.581
C9 -2.607 1.609 1.153
O10 -2.166 0.309 1.555
H11 0.229 -2.980 0.678
H12 -1.176 -1.887 0.726
H13 -0.944 -2.988 -0.653
H14 1.891 -0.830 -2.834
H15 3.113 0.462 -2.776
H16 3.379 -1.050 -1.886
H17 0.333 2.284 0.428
H18 -0.524 0.950 -0.376
H19 -0.937 1.690 2.579
H20 -2.821 1.709 0.096
H21 -3.305 2.085 1.828

Forces:
C1 -0.008 -0.026 -0.025
O2 -0.006 0.016 0.003
P3 -0.173 0.022 0.336
O4 -0.463 -0.341 0.703
C5 2.076 3.825 -2.442
O6 -0.017 0.012 0.046
C7 0.008 0.014 0.023
C8 0.004 -0.015 -0.023
C9 0.007 0.001 0.018
O10 -0.006 0.014 -0.008
H11 0.014 -0.004 0.010
H12 -0.006 0.013 0.004
H13 0.005 0.008 0.007
H14 -0.878 -0.751 -0.292
H15 -0.981 -1.857 1.083
H16 0.434 -0.912 0.563
H17 -0.005 -0.006 0.003
H18 -0.006 -0.007 -0.009
H19 0.003 0.003 0.010
H20 -0.003 -0.003 -0.008
H21 0.003 -0.006 -0.004

Nc1ccc([C@H]2C(=O)NC(=O)[C@H]2CCl)cc1:

Energy above the relaxed shape: 2.183 eV

Positions:
N1 1.938 2.069 -3.190
C2 1.518 1.383 -2.052
C3 0.458 1.866 -1.281
C4 0.007 1.154 -0.179
C5 0.591 -0.060 0.183
C6 0.092 -0.866 1.360
C7 -0.268 -0.057 2.432
O8 0.748 0.558 3.251
N9 -1.467 0.231 2.729
C10 -2.250 -0.537 1.888
O11 -3.449 -0.473 1.793
C12 -1.308 -1.493 1.167
C13 -1.763 -1.783 -0.243
Cl14 -0.822 -3.141 -0.922
C15 1.647 -0.537 -0.590
C16 2.107 0.170 -1.692
H17 1.747 3.056 -3.177
H18 2.887 1.881 -3.464
H19 -0.013 2.803 -1.546
H20 -0.810 1.563 0.402
H21 0.836 -1.619 1.609
H22 -1.855 0.864 3.410
H23 -1.358 -2.424 1.739
H24 -1.611 -0.934 -0.902
H25 -2.809 -2.075 -0.249
H26 2.114 -1.476 -0.330
H27 2.927 -0.222 -2.279

Forces:
N1 -0.002 -0.026 0.028
C2 0.011 -0.001 -0.006
C3 -0.020 -0.031 0.008
C4 0.031 -0.036 -0.019
C5 0.041 0.147 -0.173
C6 -0.656 -2.026 -2.693
C7 11.746 6.684 8.827
O8 -5.026 -3.227 -4.230
N9 -4.296 -0.614 -0.887
C10 -1.806 -0.372 -0.485
O11 0.134 -0.029 -0.013
C12 -0.449 -0.729 -0.856
C13 -0.122 -0.094 -0.022
Cl14 -0.015 0.038 0.044
C15 -0.053 -0.024 0.057
C16 -0.029 0.016 0.013
H17 -0.003 0.020 -0.002
H18 -0.002 -0.001 -0.003
H19 0.002 0.001 0.009
H20 -0.004 0.039 0.016
H21 -0.056 0.203 0.246
H22 0.555 0.088 0.115
H23 -0.002 -0.006 0.028
H24 0.003 0.006 0.013
H25 -0.001 -0.001 -0.027
H26 0.020 -0.021 0.006
H27 -0.003 -0.002 0.004

C=CNC(=S)NCCO:

Energy above the relaxed shape: 0.555 eV

Positions:
C1 -0.161 -2.802 -1.522
C2 -0.822 -1.703 -1.497
N3 -0.577 -0.554 -0.698
C4 -1.335 0.492 -0.578
S5 -2.830 0.727 -1.246
N6 -0.757 1.500 0.166
C7 0.634 1.727 0.374
C8 1.201 1.118 1.666
O9 1.240 -0.288 1.531
H10 -0.427 -3.666 -2.109
H11 0.740 -2.927 -0.839
H12 -1.786 -1.562 -2.101
H13 0.217 -0.662 -0.065
H14 -1.345 2.270 0.179
H15 1.202 1.371 -0.462
H16 0.795 2.820 0.386
H17 0.474 1.399 2.535
H18 2.154 1.564 1.881
H19 1.301 -0.711 2.415

Forces:
C1 3.404 -2.526 1.617
C2 -4.373 3.458 -1.003
N3 2.385 -3.773 -0.485
C4 -0.565 2.352 0.357
S5 -0.436 -0.059 -0.167
N6 -0.271 -1.464 -0.118
C7 0.663 0.486 0.750
C8 -2.409 0.935 1.202
O9 0.339 -0.676 0.820
H10 -0.142 0.250 -0.122
H11 -1.134 0.099 -1.000
H12 1.600 -0.182 0.845
H13 -0.269 0.269 -0.094
H14 -1.023 1.523 0.148
H15 0.428 -0.393 -0.548
H16 -0.058 -0.472 0.216
H17 1.221 -0.361 -1.421
H18 0.702 -0.042 0.065
H19 -0.063 0.578 -1.060

COC(=O)[C@H]1CCC[C@H]1P(C)(C)=O:

Energy above the relaxed shape: 4.797 eV

Positions:
C1 3.046 -1.165 0.041
O2 1.632 -1.446 0.109
C3 0.946 -0.906 -1.111
O4 1.792 -0.381 -1.890
C5 -0.448 -0.994 -0.980
C6 -0.964 -2.335 -0.389
C7 -1.050 -2.130 1.130
C8 -0.879 -0.683 1.337
C9 -0.925 0.049 0.000
P10 -0.016 1.820 0.169
C11 -1.104 2.686 1.045
C12 -0.142 2.520 -1.469
O13 1.433 1.683 0.557
H14 3.248 -0.077 0.110
H15 3.464 -1.701 -0.648
H16 3.380 -1.690 1.094
H17 -0.757 -0.683 -2.060
H18 -0.273 -3.050 -0.684
H19 -1.996 -2.300 -0.849
H20 -0.188 -2.720 1.557
H21 -1.975 -2.485 1.430
H22 -1.584 -0.203 2.069
H23 0.004 -0.472 1.997
H24 -1.942 0.119 -0.143
H25 -2.132 2.789 0.551
H26 -1.047 2.484 2.085
H27 -0.703 3.701 0.990
H28 -1.170 2.306 -2.000
H29 0.520 1.531 -2.107
H30 0.308 3.373 -1.539

Forces:
C1 -2.163 1.410 7.822
O2 -1.645 0.886 -2.589
C3 9.350 0.573 1.529
O4 -4.273 -1.443 1.100
C5 -1.650 1.091 -2.667
C6 -1.966 2.919 -0.964
C7 2.481 -1.494 -1.164
C8 0.800 2.805 3.555
C9 2.483 1.250 1.747
P10 2.971 -4.932 -3.654
C11 -3.093 3.611 1.381
C12 -2.521 -9.733 -2.559
O13 -1.980 0.453 0.335
H14 -0.092 -0.858 -0.422
H15 2.529 -2.459 -4.383
H16 -0.480 1.478 -2.393
H17 -0.275 -0.980 1.699
H18 0.429 -1.926 -0.666
H19 1.027 -1.244 0.463
H20 -1.204 0.639 -0.040
H21 -1.563 -0.846 0.989
H22 -0.379 -0.647 -0.935
H23 0.088 -0.283 -1.371
H24 -2.369 0.971 -0.868
H25 1.376 -0.648 1.026
H26 -0.683 -0.502 0.988
H27 0.021 0.288 -0.003
H28 1.760 1.199 1.264
H29 -1.382 3.337 1.702
H30 2.401 5.080 -0.921